A distorted molecule: calculated positions (Å), displacements from the relaxed shape (Å), forces (kcal/mol/Å, ±0.2) and work on the way back, half of force times distance (kcal/mol); atoms in the order of the SMILES, hydrogens last

## N[C@@H](Cc1ccco1)c1ccc(Cl)cc1

27
positions, displacements, forces, work
N -1.358 0.686 -0.969 0.000 0.000 0.000 0.7 0.5 -0.2 0.0
C -0.180 0.521 -0.123 0.000 0.000 0.000 0.2 -0.1 -1.9 0.0
C -0.376 -0.736 0.738 0.000 0.000 0.000 4.1 11.1 11.2 0.0
C -1.528 -0.610 1.665 0.000 0.000 0.000 -23.6 7.8 25.6 0.0
C -2.772 -1.151 1.699 0.000 0.000 0.000 -5.1 1.8 5.5 0.0
C -3.434 -0.585 2.838 0.000 0.000 0.000 -34.5 -15.8 0.1 0.0
C -2.540 0.259 3.405 0.000 0.000 0.000 -165.6 -9.1 88.5 0.0
O -1.513 0.262 2.791 -0.140 0.000 0.086 234.4 5.8 -133.8 22.2
C 1.064 0.380 -0.966 0.000 0.000 0.000 0.2 0.3 0.2 0.0
C 2.282 0.862 -0.491 0.000 0.000 0.000 -0.3 0.0 -0.2 0.0
C 3.454 0.698 -1.220 0.000 0.000 0.000 0.0 -0.2 -0.2 0.0
C 3.398 0.044 -2.443 0.000 0.000 0.000 -0.5 0.2 0.3 0.0
Cl 4.849 -0.160 -3.367 0.000 0.000 0.000 0.2 -0.1 -0.2 0.0
C 2.196 -0.443 -2.940 0.000 0.000 0.000 0.6 0.0 -0.3 0.0
C 1.034 -0.273 -2.197 0.000 0.000 0.000 -0.5 0.1 0.4 0.0
H -1.306 1.560 -1.476 0.000 0.000 0.000 0.0 -0.5 0.2 0.0
H -2.190 0.719 -0.393 0.000 0.000 0.000 -0.3 -0.1 0.4 0.0
H -0.026 1.364 0.561 0.000 0.000 0.000 0.2 0.3 0.3 0.0
H -0.544 -1.587 0.077 0.000 0.000 0.000 -2.3 0.0 2.2 0.0
H 0.536 -0.920 1.307 0.000 0.000 0.000 1.1 -0.5 -1.4 0.0
H -3.164 -1.869 1.000 0.000 0.000 0.000 -0.7 0.0 0.2 0.0
H -4.431 -0.784 3.186 0.000 0.000 0.000 -0.5 -1.4 -1.6 0.0
H -2.571 0.895 4.269 0.000 0.000 0.000 -8.2 0.0 4.6 0.0
H 2.318 1.378 0.461 0.000 0.000 0.000 0.0 -0.1 0.0 0.0
H 4.396 1.076 -0.853 0.000 0.000 0.000 0.2 0.0 0.0 0.0
H 2.175 -0.943 -3.897 0.000 0.000 0.000 -0.1 -0.1 0.1 0.0
H 0.089 -0.638 -2.575 0.000 0.000 0.000 0.2 0.0 0.0 0.0

Sum of the work: 22.2 kcal/mol. Energy above the relaxed shape: 19.2 kcal/mol